Computed conformers (gas phase, atoms numbered as in the SMILES, hydrogens last, ±0.1 kcal/mol):

**O=C=C/C=C\CO**

conformer	shape	ΔE (kcal/mol)
1	C2-C3-C4-C5 180°; C4-C5-C6-O7 -120°; C5-C6-O7-H13 53°	0.00
2	C2-C3-C4-C5 -175°; C4-C5-C6-O7 -55°; C5-C6-O7-H13 -47°	0.02
3	C2-C3-C4-C5 -180°; C4-C5-C6-O7 -125°; C5-C6-O7-H13 -171°	1.18
4	C2-C3-C4-C5 -32°; C4-C5-C6-O7 -138°; C5-C6-O7-H13 58°	1.30

**COC(=O)C/C=N\Cc1ccccc1**

conformer	shape	ΔE (kcal/mol)
1	C1-O2-C3-O4 -5°; O2-C3-C5-C6 -49°; C3-C5-C6-N7 -63°; C6-N7-C8-C9 100°; N7-C8-C9-C10 29°	0.00
2	C1-O2-C3-O4 -2°; O2-C3-C5-C6 -148°; C3-C5-C6-N7 104°; C6-N7-C8-C9 -67°; N7-C8-C9-C10 152°	0.78
3	C1-O2-C3-O4 0°; O2-C3-C5-C6 -172°; C3-C5-C6-N7 177°; C6-N7-C8-C9 -81°; N7-C8-C9-C10 -43°	1.18
4	C1-O2-C3-O4 -1°; O2-C3-C5-C6 177°; C3-C5-C6-N7 179°; C6-N7-C8-C9 -79°; N7-C8-C9-C10 -41°	1.18